# Bond strengths of N#CCC1CN1C#N (calculated, isolated molecules, 298.15 K, ±0.5 kcal/mol)

| bond | radicals formed | bond dissociation enthalpy (kcal/mol) |
| --- | --- | --- |
| C-C | [CH2]C#N + N#CN1[CH]C1 | 89.9 |
| C-H | N#C[CH]C1CN1C#N + [H] | 92.2 |
| C-N | N#CCC1C[N]1 + [C]#N | 105.9 |
| C-H | N#CC[C]1CN1C#N + [H] | 106.5 |
| C-H | N#CCC1[CH]N1C#N + [H] | 107.6 |
| C-C | [C]#N + [CH2]C1CN1C#N | 115.9 |